Reaction enthalpies from bond strengths, calculated (isolated molecules, 298.15 K, bond dissociation enthalpies in kcal/mol, machine-learned potential, ±0.6 kcal/mol)

C[Si](C)(C)c1ccc(C2CC2)cc1 + ClCl → C[Si](C)(C)c1ccc(C2CC2)cc1Cl + Cl; broken C-H in C[Si](C)(C)c1ccc(C2CC2)cc1 110.8, Cl-Cl in ClCl 57.8; formed C-Cl in C[Si](C)(C)c1ccc(C2CC2)cc1Cl 96.4, H-Cl in Cl 103.0; ΔH 168.6 - 199.4 = -30.8 kcal/mol